Bond lengths and angles of COc1ncncc1C[C@H]1CCCOC1, calculated (isolated molecules, atoms numbered as in the SMILES, hydrogens last):

bond	length (Å)
C1-O2	1.430
O2-C3	1.339
C3:N4	1.320
N4:C5	1.341
C5:N6	1.321
N6:C7	1.346
C7:C8	1.379
C8-C9	1.497
C9-C10	1.531
C10-C11	1.525
C11-C12	1.525
C12-C13	1.518
C13-O14	1.417
O14-C15	1.413
C8:C3	1.407
C15-C10	1.522
C1-H16	1.084
C1-H17	1.087
C1-H18	1.087
C5-H19	1.082
C7-H20	1.084
C9-H21	1.093
C9-H22	1.092
C10-H23	1.094
C11-H24	1.091
C11-H25	1.097
C12-H26	1.092
C12-H27	1.091
C13-H28	1.099
C13-H29	1.088
C15-H30	1.101
C15-H31	1.089

angle	value (degrees)
C1-O2-C3	116.4
O2-C3-N4	119.8
O2-C3-C8	117.0
N4-C3-C8	123.3
C3-N4-C5	116.0
N4-C5-N6	127.1
C5-N6-C7	115.1
N6-C7-C8	124.0
C7-C8-C9	123.5
C7-C8-C3	114.4
C9-C8-C3	122.0
C8-C9-C10	113.3
C9-C10-C11	112.4
C9-C10-C15	109.5